A distorted molecule: computed positions (Å) and forces (eV/Å, ±0.009); atoms in the order of the SMILES, hydrogens last

**C=C/C=C(/C(=O)C(=C)C)C(F)F**

Energy above the relaxed shape: 0.367 eV

atom x y z Fx Fy Fz
C1 -0.982 -0.487 3.389 0.025 -0.013 -0.001
C2 -1.410 -0.083 2.186 0.000 0.007 -0.009
C3 -0.548 -0.162 1.022 0.017 -0.005 0.023
C4 -0.872 0.193 -0.237 0.011 0.001 -0.032
C5 0.038 -0.032 -1.390 0.015 0.001 0.046
O6 -0.439 -0.234 -2.495 -0.010 -0.008 -0.028
C7 1.522 -0.015 -1.220 0.018 0.124 0.024
C8 2.105 0.796 -0.330 -0.052 0.004 0.003
C9 2.290 -0.839 -2.207 1.496 5.844 -0.533
C10 -2.237 0.706 -0.600 0.021 0.015 0.005
F11 -3.207 -0.183 -0.253 -0.022 -0.020 0.003
F12 -2.506 1.855 0.087 -0.003 0.008 -0.001
H13 -1.615 -0.426 4.262 -0.008 0.001 0.003
H14 0.015 -0.889 3.520 -0.015 0.009 0.002
H15 -2.406 0.315 2.066 0.000 -0.004 0.003
H16 0.444 -0.563 1.195 -0.015 0.001 -0.003
H17 1.528 1.422 0.335 0.005 -0.013 0.000
H18 3.182 0.870 -0.277 0.017 0.006 -0.006
H19 3.360 -0.727 -2.048 0.010 0.095 -0.021
H20 2.058 -1.766 -2.129 -1.550 -6.168 0.533
H21 2.040 -0.535 -3.221 0.041 0.115 -0.008
H22 -2.329 0.908 -1.663 -0.002 0.001 -0.003